Deprotonation enthalpies, calculated (gas phase, 298.15 K, machine-learned potential, ±2 kJ/mol):

**CS(=O)(=O)CCCC(N)=O**

ion formed: atom | deprotonation enthalpy (kJ/mol)
- CS(=O)(=O)CCCC([NH-])=O: N | 1477
- [CH2-]S(=O)(=O)CCCC(N)=O: C | 1493
- CS(=O)(=O)[CH-]CCC(N)=O: C | 1504
- CS(=O)(=O)CC[CH-]C(N)=O: C | 1509

**Cc1cc(CO)no1**

- Cc1cc(C[O-])no1: O | 1540

**OB(OC(F)(F)F)c1ccccc1**

- [O-]B(OC(F)(F)F)c1ccccc1: O | 1408

**CC(=O)OC(CCO)CCO**

- CC(=O)OC(CC[O-])CCO: O | 1476
- [CH2-]C(=O)OC(CCO)CCO: C | 1494

**NCCC(=O)c1cccc(-c2ccccc2)c1**

- NC[CH-]C(=O)c1cccc(-c2ccccc2)c1: C | 1484
- [NH-]CCC(=O)c1cccc(-c2ccccc2)c1: N | 1591